Electron affinities of radicals (computed, gas phase, 298.15 K, from a machine-learned potential, ±1.9 kJ/mol)

radical: anion; electron affinity (kJ/mol)
- C1CSCCC2[N]C2C1: C1CSCCC2[N-]C2C1; 110.0
- C1CC2=N[N]N=C12: C1Cc2n[n-]nc21; 307.5
- C1CC2=N[N]N=C2N1: C1Cc2n[n-]nc2N1; 231.9
- C1Cc2n[nH]nc2[N]1: C1Cc2n[nH]nc2[N-]1; 148.9
- C1Cc2nnsc2C[N]1: C1Cc2nnsc2C[N-]1; 148.6